## Computed bond dissociation enthalpies (gas phase, 298.15 K, from a machine-learned potential, ±0.5 kcal/mol)

### O=[N+]([O-])c1ccc(-c2cccc(CCl)c2)cc1

{"bond": "C-C", "radicals_formed": "O=[N+]([O-])c1cc[c]cc1 + ClCc1c[c]ccc1", "bond_dissociation_enthalpy_kcal_per_mol": 118.9}
{"bond": "C-C", "radicals_formed": "O=[N+]([O-])c1ccc(-c2c[c]ccc2)cc1 + [CH2]Cl", "bond_dissociation_enthalpy_kcal_per_mol": 100.8}
{"bond": "C-Cl", "radicals_formed": "[CH2]c1cccc(-c2ccc([N+](=O)[O-])cc2)c1 + chlorine atom, [Cl]", "bond_dissociation_enthalpy_kcal_per_mol": 71.5}
{"bond": "C-H", "radicals_formed": "O=[N+]([O-])c1[c]cc(-c2cccc(CCl)c2)cc1 + hydrogen atom, [H]", "bond_dissociation_enthalpy_kcal_per_mol": 115.5}
{"bond": "C-H", "radicals_formed": "O=[N+]([O-])c1c[c]c(-c2cccc(CCl)c2)cc1 + hydrogen atom, [H]", "bond_dissociation_enthalpy_kcal_per_mol": 113.3}
{"bond": "C-H", "radicals_formed": "O=[N+]([O-])c1ccc(-c2[c]ccc(CCl)c2)cc1 + hydrogen atom, [H]", "bond_dissociation_enthalpy_kcal_per_mol": 112.9}
{"bond": "C-H", "radicals_formed": "O=[N+]([O-])c1ccc(-c2c[c]cc(CCl)c2)cc1 + hydrogen atom, [H]", "bond_dissociation_enthalpy_kcal_per_mol": 113.1}
{"bond": "C-H", "radicals_formed": "O=[N+]([O-])c1ccc(-c2cc[c]c(CCl)c2)cc1 + hydrogen atom, [H]", "bond_dissociation_enthalpy_kcal_per_mol": 113.5}
{"bond": "C-H", "radicals_formed": "O=[N+]([O-])c1ccc(-c2cccc([CH]Cl)c2)cc1 + hydrogen atom, [H]", "bond_dissociation_enthalpy_kcal_per_mol": 86.4}
{"bond": "C-H", "radicals_formed": "O=[N+]([O-])c1ccc(-c2[c]c(CCl)ccc2)cc1 + hydrogen atom, [H]", "bond_dissociation_enthalpy_kcal_per_mol": 113.1}
{"bond": "C-N", "radicals_formed": "O=[N+][O-] + ClCc1cccc(-c2cc[c]cc2)c1", "bond_dissociation_enthalpy_kcal_per_mol": 73.9}

### O=[N+]([O-])c1cccc(CCO)c1

{"bond": "C-C", "radicals_formed": "O=[N+]([O-])c1c[c]ccc1 + [CH2]CO", "bond_dissociation_enthalpy_kcal_per_mol": 104.7}
{"bond": "C-C", "radicals_formed": "[CH2]c1cccc([N+](=O)[O-])c1 + [CH2]O", "bond_dissociation_enthalpy_kcal_per_mol": 75.6}
{"bond": "C-O", "radicals_formed": "[CH2]Cc1cccc([N+](=O)[O-])c1 + hydroxyl radical, [OH]", "bond_dissociation_enthalpy_kcal_per_mol": 95.1}
{"bond": "C-H", "radicals_formed": "O=[N+]([O-])c1[c]ccc(CCO)c1 + hydrogen atom, [H]", "bond_dissociation_enthalpy_kcal_per_mol": 115.8}
{"bond": "C-H", "radicals_formed": "O=[N+]([O-])c1c[c]cc(CCO)c1 + hydrogen atom, [H]", "bond_dissociation_enthalpy_kcal_per_mol": 113.4}
{"bond": "C-H", "radicals_formed": "O=[N+]([O-])c1cc[c]c(CCO)c1 + hydrogen atom, [H]", "bond_dissociation_enthalpy_kcal_per_mol": 113.4}
{"bond": "C-H", "radicals_formed": "O=[N+]([O-])c1cccc([CH]CO)c1 + hydrogen atom, [H]", "bond_dissociation_enthalpy_kcal_per_mol": 89.9}
{"bond": "C-H", "radicals_formed": "O=[N+]([O-])c1cccc(C[CH]O)c1 + hydrogen atom, [H]", "bond_dissociation_enthalpy_kcal_per_mol": 95.5}
{"bond": "O-H", "radicals_formed": "[O]CCc1cccc([N+](=O)[O-])c1 + hydrogen atom, [H]", "bond_dissociation_enthalpy_kcal_per_mol": 105.6}
{"bond": "C-H", "radicals_formed": "O=[N+]([O-])c1[c]c(CCO)ccc1 + hydrogen atom, [H]", "bond_dissociation_enthalpy_kcal_per_mol": 115.3}
{"bond": "C-N", "radicals_formed": "O=[N+][O-] + OCCc1c[c]ccc1", "bond_dissociation_enthalpy_kcal_per_mol": 73.3}

### O=[N+]([O-])c1cccc(CCl)c1

{"bond": "C-C", "radicals_formed": "O=[N+]([O-])c1c[c]ccc1 + [CH2]Cl", "bond_dissociation_enthalpy_kcal_per_mol": 100.8}
{"bond": "C-Cl", "radicals_formed": "[CH2]c1cccc([N+](=O)[O-])c1 + chlorine atom, [Cl]", "bond_dissociation_enthalpy_kcal_per_mol": 71.1}
{"bond": "C-H", "radicals_formed": "O=[N+]([O-])c1[c]ccc(CCl)c1 + hydrogen atom, [H]", "bond_dissociation_enthalpy_kcal_per_mol": 115.9}
{"bond": "C-H", "radicals_formed": "O=[N+]([O-])c1c[c]cc(CCl)c1 + hydrogen atom, [H]", "bond_dissociation_enthalpy_kcal_per_mol": 113.7}
{"bond": "C-H", "radicals_formed": "O=[N+]([O-])c1cc[c]c(CCl)c1 + hydrogen atom, [H]", "bond_dissociation_enthalpy_kcal_per_mol": 113.8}
{"bond": "C-H", "radicals_formed": "O=[N+]([O-])c1cccc([CH]Cl)c1 + hydrogen atom, [H]", "bond_dissociation_enthalpy_kcal_per_mol": 86.4}
{"bond": "C-H", "radicals_formed": "O=[N+]([O-])c1[c]c(CCl)ccc1 + hydrogen atom, [H]", "bond_dissociation_enthalpy_kcal_per_mol": 115.9}
{"bond": "C-N", "radicals_formed": "O=[N+][O-] + ClCc1c[c]ccc1", "bond_dissociation_enthalpy_kcal_per_mol": 73.1}

### O=[N+]([O-])c1cccc(CO)c1

{"bond": "C-C", "radicals_formed": "O=[N+]([O-])c1c[c]ccc1 + [CH2]O", "bond_dissociation_enthalpy_kcal_per_mol": 99.8}
{"bond": "C-O", "radicals_formed": "[CH2]c1cccc([N+](=O)[O-])c1 + hydroxyl radical, [OH]", "bond_dissociation_enthalpy_kcal_per_mol": 81.5}
{"bond": "C-H", "radicals_formed": "O=[N+]([O-])c1[c]ccc(CO)c1 + hydrogen atom, [H]", "bond_dissociation_enthalpy_kcal_per_mol": 115.8}
{"bond": "C-H", "radicals_formed": "O=[N+]([O-])c1c[c]cc(CO)c1 + hydrogen atom, [H]", "bond_dissociation_enthalpy_kcal_per_mol": 113.3}
{"bond": "C-H", "radicals_formed": "O=[N+]([O-])c1cc[c]c(CO)c1 + hydrogen atom, [H]", "bond_dissociation_enthalpy_kcal_per_mol": 113.5}
{"bond": "C-H", "radicals_formed": "O=[N+]([O-])c1cccc([CH]O)c1 + hydrogen atom, [H]", "bond_dissociation_enthalpy_kcal_per_mol": 82.6}
{"bond": "O-H", "radicals_formed": "[O]Cc1cccc([N+](=O)[O-])c1 + hydrogen atom, [H]", "bond_dissociation_enthalpy_kcal_per_mol": 105.1}
{"bond": "C-H", "radicals_formed": "O=[N+]([O-])c1[c]c(CO)ccc1 + hydrogen atom, [H]", "bond_dissociation_enthalpy_kcal_per_mol": 115.4}
{"bond": "C-N", "radicals_formed": "O=[N+][O-] + OCc1c[c]ccc1", "bond_dissociation_enthalpy_kcal_per_mol": 73.4}

### O=[N+]([O-])c1cccc(Cc2ccccc2)c1

{"bond": "C-C", "radicals_formed": "O=[N+]([O-])c1c[c]ccc1 + benzyl radical, [CH2]c1ccccc1", "bond_dissociation_enthalpy_kcal_per_mol": 91.7}
{"bond": "C-C", "radicals_formed": "[CH2]c1cccc([N+](=O)[O-])c1 + phenyl radical, [c]1ccccc1", "bond_dissociation_enthalpy_kcal_per_mol": 91.1}
{"bond": "C-H", "radicals_formed": "O=[N+]([O-])c1[c]ccc(Cc2ccccc2)c1 + hydrogen atom, [H]", "bond_dissociation_enthalpy_kcal_per_mol": 115.8}
{"bond": "C-H", "radicals_formed": "O=[N+]([O-])c1c[c]cc(Cc2ccccc2)c1 + hydrogen atom, [H]", "bond_dissociation_enthalpy_kcal_per_mol": 113.3}
{"bond": "C-H", "radicals_formed": "O=[N+]([O-])c1cc[c]c(Cc2ccccc2)c1 + hydrogen atom, [H]", "bond_dissociation_enthalpy_kcal_per_mol": 113.4}
{"bond": "C-H", "radicals_formed": "O=[N+]([O-])c1cccc([CH]c2ccccc2)c1 + hydrogen atom, [H]", "bond_dissociation_enthalpy_kcal_per_mol": 83.4}
{"bond": "C-H", "radicals_formed": "O=[N+]([O-])c1cccc(Cc2[c]cccc2)c1 + hydrogen atom, [H]", "bond_dissociation_enthalpy_kcal_per_mol": 112.6}
{"bond": "C-H", "radicals_formed": "O=[N+]([O-])c1cccc(Cc2c[c]ccc2)c1 + hydrogen atom, [H]", "bond_dissociation_enthalpy_kcal_per_mol": 112.7}
{"bond": "C-H", "radicals_formed": "O=[N+]([O-])c1cccc(Cc2cc[c]cc2)c1 + hydrogen atom, [H]", "bond_dissociation_enthalpy_kcal_per_mol": 113.0}
{"bond": "C-H", "radicals_formed": "O=[N+]([O-])c1[c]c(Cc2ccccc2)ccc1 + hydrogen atom, [H]", "bond_dissociation_enthalpy_kcal_per_mol": 115.3}
{"bond": "C-N", "radicals_formed": "O=[N+][O-] + [c]1cccc(Cc2ccccc2)c1", "bond_dissociation_enthalpy_kcal_per_mol": 73.8}

### O=[N+]([O-])c1cccc(S)c1

{"bond": "C-S", "radicals_formed": "O=[N+]([O-])c1c[c]ccc1 + sulfanyl radical, [SH]", "bond_dissociation_enthalpy_kcal_per_mol": 87.9}
{"bond": "C-H", "radicals_formed": "O=[N+]([O-])c1[c]ccc(S)c1 + hydrogen atom, [H]", "bond_dissociation_enthalpy_kcal_per_mol": 116.3}
{"bond": "C-H", "radicals_formed": "O=[N+]([O-])c1c[c]cc(S)c1 + hydrogen atom, [H]", "bond_dissociation_enthalpy_kcal_per_mol": 113.5}
{"bond": "C-H", "radicals_formed": "O=[N+]([O-])c1cc[c]c(S)c1 + hydrogen atom, [H]", "bond_dissociation_enthalpy_kcal_per_mol": 113.6}
{"bond": "S-H", "radicals_formed": "O=[N+]([O-])c1cccc([S])c1 + hydrogen atom, [H]", "bond_dissociation_enthalpy_kcal_per_mol": 82.0}
{"bond": "C-H", "radicals_formed": "O=[N+]([O-])c1[c]c(S)ccc1 + hydrogen atom, [H]", "bond_dissociation_enthalpy_kcal_per_mol": 115.6}
{"bond": "C-N", "radicals_formed": "O=[N+][O-] + Sc1c[c]ccc1", "bond_dissociation_enthalpy_kcal_per_mol": 72.9}

### OCCc1cccc(C(F)(F)F)c1

{"bond": "C-O", "radicals_formed": "hydroxyl radical, [OH] + [CH2]Cc1cccc(C(F)(F)F)c1", "bond_dissociation_enthalpy_kcal_per_mol": 95.3}
{"bond": "C-C", "radicals_formed": "[CH2]O + [CH2]c1cccc(C(F)(F)F)c1", "bond_dissociation_enthalpy_kcal_per_mol": 75.5}
{"bond": "C-C", "radicals_formed": "[CH2]CO + FC(F)(F)c1c[c]ccc1", "bond_dissociation_enthalpy_kcal_per_mol": 104.6}
{"bond": "C-C", "radicals_formed": "OCCc1c[c]ccc1 + F[C](F)F", "bond_dissociation_enthalpy_kcal_per_mol": 110.3}
{"bond": "C-F", "radicals_formed": "OCCc1cccc([C](F)F)c1 + fluorine atom, [F]", "bond_dissociation_enthalpy_kcal_per_mol": 119.2}
{"bond": "O-H", "radicals_formed": "[O]CCc1cccc(C(F)(F)F)c1 + hydrogen atom, [H]", "bond_dissociation_enthalpy_kcal_per_mol": 105.7}
{"bond": "C-H", "radicals_formed": "O[CH]Cc1cccc(C(F)(F)F)c1 + hydrogen atom, [H]", "bond_dissociation_enthalpy_kcal_per_mol": 95.5}
{"bond": "C-H", "radicals_formed": "OC[CH]c1cccc(C(F)(F)F)c1 + hydrogen atom, [H]", "bond_dissociation_enthalpy_kcal_per_mol": 89.9}
{"bond": "C-H", "radicals_formed": "OCCc1[c]ccc(C(F)(F)F)c1 + hydrogen atom, [H]", "bond_dissociation_enthalpy_kcal_per_mol": 113.0}
{"bond": "C-H", "radicals_formed": "OCCc1c[c]cc(C(F)(F)F)c1 + hydrogen atom, [H]", "bond_dissociation_enthalpy_kcal_per_mol": 113.3}
{"bond": "C-H", "radicals_formed": "OCCc1cc[c]c(C(F)(F)F)c1 + hydrogen atom, [H]", "bond_dissociation_enthalpy_kcal_per_mol": 114.5}
{"bond": "C-H", "radicals_formed": "OCCc1[c]c(C(F)(F)F)ccc1 + hydrogen atom, [H]", "bond_dissociation_enthalpy_kcal_per_mol": 114.0}

### OCCc1cccc(C2CC2)c1

{"bond": "C-O", "radicals_formed": "hydroxyl radical, [OH] + [CH2]Cc1cccc(C2CC2)c1", "bond_dissociation_enthalpy_kcal_per_mol": 95.9}
{"bond": "C-C", "radicals_formed": "[CH2]O + [CH2]c1cccc(C2CC2)c1", "bond_dissociation_enthalpy_kcal_per_mol": 75.8}
{"bond": "C-C", "radicals_formed": "[CH2]CO + [c]1cccc(C2CC2)c1", "bond_dissociation_enthalpy_kcal_per_mol": 104.2}
{"bond": "C-C", "radicals_formed": "OCCc1c[c]ccc1 + [CH]1CC1", "bond_dissociation_enthalpy_kcal_per_mol": 112.7}
{"bond": "O-H", "radicals_formed": "[O]CCc1cccc(C2CC2)c1 + hydrogen atom, [H]", "bond_dissociation_enthalpy_kcal_per_mol": 106.0}
{"bond": "C-H", "radicals_formed": "O[CH]Cc1cccc(C2CC2)c1 + hydrogen atom, [H]", "bond_dissociation_enthalpy_kcal_per_mol": 95.4}
{"bond": "C-H", "radicals_formed": "OC[CH]c1cccc(C2CC2)c1 + hydrogen atom, [H]", "bond_dissociation_enthalpy_kcal_per_mol": 91.3}
{"bond": "C-H", "radicals_formed": "OCCc1[c]ccc(C2CC2)c1 + hydrogen atom, [H]", "bond_dissociation_enthalpy_kcal_per_mol": 113.0}
{"bond": "C-H", "radicals_formed": "OCCc1c[c]cc(C2CC2)c1 + hydrogen atom, [H]", "bond_dissociation_enthalpy_kcal_per_mol": 112.4}
{"bond": "C-H", "radicals_formed": "OCCc1cc[c]c(C2CC2)c1 + hydrogen atom, [H]", "bond_dissociation_enthalpy_kcal_per_mol": 112.5}
{"bond": "C-H", "radicals_formed": "OCCc1cccc([C]2CC2)c1 + hydrogen atom, [H]", "bond_dissociation_enthalpy_kcal_per_mol": 97.7}
{"bond": "C-H", "radicals_formed": "OCCc1cccc(C2[CH]C2)c1 + hydrogen atom, [H]", "bond_dissociation_enthalpy_kcal_per_mol": 108.2}
{"bond": "C-H", "radicals_formed": "OCCc1[c]c(C2CC2)ccc1 + hydrogen atom, [H]", "bond_dissociation_enthalpy_kcal_per_mol": 112.1}